**Effects of one substituent (calculated, gas phase, 298.15 K, machine-learned potential, ±2 kJ/mol)**

Bond dissociation enthalpy

{"substituent": "bromo", "molecule": "O=C(CCl)OCBr", "product": "O=C([CH]Cl)OCBr + [H]", "bond_dissociation_enthalpy_kj_per_mol": 380.5}
{"substituent": "cyano", "molecule": "N#CCOC(=O)CCl", "product": "N#CCOC(=O)[CH]Cl + [H]", "bond_dissociation_enthalpy_kj_per_mol": 381.4}
{"substituent": "fluoro", "molecule": "O=C(CCl)OCF", "product": "O=C([CH]Cl)OCF + [H]", "bond_dissociation_enthalpy_kj_per_mol": 382.1}
{"substituent": "hydroxy", "molecule": "O=C(CCl)OCO", "product": "O=C([CH]Cl)OCO + [H]", "bond_dissociation_enthalpy_kj_per_mol": 382.2}
{"substituent": "mercapto", "molecule": "O=C(CCl)OCS", "product": "O=C([CH]Cl)OCS + [H]", "bond_dissociation_enthalpy_kj_per_mol": 382.3}
{"substituent": "vinyl", "molecule": "C=CCOC(=O)CCl", "product": "C=CCOC(=O)[CH]Cl + [H]", "bond_dissociation_enthalpy_kj_per_mol": 383.0}
{"substituent": "methoxy", "molecule": "COCOC(=O)CCl", "product": "COCOC(=O)[CH]Cl + [H]", "bond_dissociation_enthalpy_kj_per_mol": 383.1}
{"substituent": "cyclopropyl", "molecule": "O=C(CCl)OCC1CC1", "product": "O=C([CH]Cl)OCC1CC1 + [H]", "bond_dissociation_enthalpy_kj_per_mol": 383.2}
{"substituent": "isopropyl", "molecule": "CC(C)COC(=O)CCl", "product": "CC(C)COC(=O)[CH]Cl + [H]", "bond_dissociation_enthalpy_kj_per_mol": 383.4}
{"substituent": "phenyl", "molecule": "O=C(CCl)OCc1ccccc1", "product": "O=C([CH]Cl)OCc1ccccc1 + [H]", "bond_dissociation_enthalpy_kj_per_mol": 383.5}
{"substituent": "methoxycarbonyl", "molecule": "COC(=O)COC(=O)CCl", "product": "COC(=O)COC(=O)[CH]Cl + [H]", "bond_dissociation_enthalpy_kj_per_mol": 384.2}
{"substituent": "acetyl", "molecule": "CC(=O)COC(=O)CCl", "product": "CC(=O)COC(=O)[CH]Cl + [H]", "bond_dissociation_enthalpy_kj_per_mol": 384.6}

{"substituent": "acetoxy", "molecule": "CC(=O)OCOC(=O)C(N)OC(C)=O", "product": "CC(=O)OCOC(=O)[C](N)OC(C)=O + [H]", "bond_dissociation_enthalpy_kj_per_mol": 352.6}
{"substituent": "carboxy", "molecule": "CC(=O)OC(N)C(=O)OCC(=O)O", "product": "CC(=O)O[C](N)C(=O)OCC(=O)O + [H]", "bond_dissociation_enthalpy_kj_per_mol": 353.6}
{"substituent": "acetyl", "molecule": "CC(=O)COC(=O)C(N)OC(C)=O", "product": "CC(=O)COC(=O)[C](N)OC(C)=O + [H]", "bond_dissociation_enthalpy_kj_per_mol": 355.5}
{"substituent": "methoxy", "molecule": "COCOC(=O)C(N)OC(C)=O", "product": "COCOC(=O)[C](N)OC(C)=O + [H]", "bond_dissociation_enthalpy_kj_per_mol": 356.5}
{"substituent": "acetamido", "molecule": "CC(=O)NCOC(=O)C(N)OC(C)=O", "product": "CC(=O)NCOC(=O)[C](N)OC(C)=O + [H]", "bond_dissociation_enthalpy_kj_per_mol": 356.6}
{"substituent": "methylthio", "molecule": "CSCOC(=O)C(N)OC(C)=O", "product": "CSCOC(=O)[C](N)OC(C)=O + [H]", "bond_dissociation_enthalpy_kj_per_mol": 358.1}
{"substituent": "dimethylamino", "molecule": "CC(=O)OC(N)C(=O)OCN(C)C", "product": "CC(=O)O[C](N)C(=O)OCN(C)C + [H]", "bond_dissociation_enthalpy_kj_per_mol": 360.9}
{"substituent": "methoxycarbonyl", "molecule": "COC(=O)COC(=O)C(N)OC(C)=O", "product": "COC(=O)COC(=O)[C](N)OC(C)=O + [H]", "bond_dissociation_enthalpy_kj_per_mol": 361.3}
{"substituent": "ethyl", "molecule": "CCCOC(=O)C(N)OC(C)=O", "product": "CCCOC(=O)[C](N)OC(C)=O + [H]", "bond_dissociation_enthalpy_kj_per_mol": 361.8}
{"substituent": "bromo", "molecule": "CC(=O)OC(N)C(=O)OCBr", "product": "CC(=O)O[C](N)C(=O)OCBr + [H]", "bond_dissociation_enthalpy_kj_per_mol": 362.5}
{"substituent": "vinyl", "molecule": "C=CCOC(=O)C(N)OC(C)=O", "product": "C=CCOC(=O)[C](N)OC(C)=O + [H]", "bond_dissociation_enthalpy_kj_per_mol": 364.2}
{"substituent": "carbamoyl", "molecule": "CC(=O)OC(N)C(=O)OCC(N)=O", "product": "CC(=O)O[C](N)C(=O)OCC(N)=O + [H]", "bond_dissociation_enthalpy_kj_per_mol": 366.0}

Proton affinity

{"substituent": "trifluoromethyl", "molecule": "FC(F)(F)N1CCN(Br)CC1", "product": "FC(F)(F)N1CC[NH+](Br)CC1", "proton_affinity_kj_per_mol": 874.4}
{"substituent": "chloro", "molecule": "ClN1CCN(Br)CC1", "product": "ClN1CC[NH+](Br)CC1", "proton_affinity_kj_per_mol": 879.0}
{"substituent": "ethynyl", "molecule": "C#CN1CCN(Br)CC1", "product": "C#CN1CC[NH+](Br)CC1", "proton_affinity_kj_per_mol": 881.8}
{"substituent": "methoxycarbonyl", "molecule": "COC(=O)N1CCN(Br)CC1", "product": "COC(=O)N1CC[NH+](Br)CC1", "proton_affinity_kj_per_mol": 887.1}
{"substituent": "mercapto", "molecule": "SN1CCN(Br)CC1", "product": "SN1CC[NH+](Br)CC1", "proton_affinity_kj_per_mol": 887.5}
{"substituent": "vinyl", "molecule": "C=CN1CCN(Br)CC1", "product": "C=CN1CC[NH+](Br)CC1", "proton_affinity_kj_per_mol": 892.8}
{"substituent": "amino", "molecule": "NN1CCN(Br)CC1", "product": "NN1CC[NH+](Br)CC1", "proton_affinity_kj_per_mol": 896.4}
{"substituent": "methoxy", "molecule": "CON1CCN(Br)CC1", "product": "CON1CC[NH+](Br)CC1", "proton_affinity_kj_per_mol": 900.5}
{"substituent": "phenyl", "molecule": "BrN1CCN(c2ccccc2)CC1", "product": "Br[NH+]1CCN(c2ccccc2)CC1", "proton_affinity_kj_per_mol": 901.1}
{"substituent": "cyclopropyl", "molecule": "BrN1CCN(C2CC2)CC1", "product": "Br[NH+]1CCN(C2CC2)CC1", "proton_affinity_kj_per_mol": 907.2}
{"substituent": "hydroxymethyl", "molecule": "OCN1CCN(Br)CC1", "product": "OCN1CC[NH+](Br)CC1", "proton_affinity_kj_per_mol": 914.8}
{"substituent": "aminomethyl", "molecule": "NCN1CCN(Br)CC1", "product": "NCN1CC[NH+](Br)CC1", "proton_affinity_kj_per_mol": 929.4}